**Conformers (computed, isolated molecules, atoms numbered as in the SMILES, hydrogens last, from a machine-learned potential, ±0.4 kJ/mol)**

**C[C@@H](O)N(C)C**

| conformer | shape | ΔE (kJ/mol) |
| --- | --- | --- |
| 1 | C1-C2-O3-H11 173°; C1-C2-N4-C5 77° | 0.0 |
| 2 | C1-C2-O3-H11 46°; C1-C2-N4-C5 -63° | 2.5 |
| 3 | C1-C2-O3-H11 -67°; C1-C2-N4-C5 178° | 14.1 |
| 4 | C1-C2-O3-H11 -32°; C1-C2-N4-C5 74° | 16.0 |

**C[C@@H](O)OC(F)(F)F**

| conformer | shape | ΔE (kJ/mol) |
| --- | --- | --- |
| 1 | C1-C2-O3-H13 -175°; C1-C2-O4-C5 152°; C2-O4-C5-F6 -68° | 0.0 |
| 2 | C1-C2-O3-H13 50°; C1-C2-O4-C5 150°; C2-O4-C5-F6 178° | 4.4 |
| 3 | C1-C2-O3-H13 51°; C1-C2-O4-C5 -49°; C2-O4-C5-F6 -162° | 12.2 |

**C[C@@H](O)c1ccc(N)cc1**

| conformer | shape | ΔE (kJ/mol) |
| --- | --- | --- |
| 1 | C1-C2-O3-H15 175°; C1-C2-C4-C5 -73°; C6-C7-N8-H18 156° | 0.0 |
| 2 | C1-C2-O3-H15 173°; C1-C2-C4-C5 107°; C6-C7-N8-H18 27° | 0.1 |
| 3 | C1-C2-O3-H15 -49°; C1-C2-C4-C5 89°; C6-C7-N8-H18 27° | 5.7 |

**C[C@@H](O)c1ccc([N+](=O)[O-])cc1**

| conformer | shape | ΔE (kJ/mol) |
| --- | --- | --- |
| 1 | C1-C2-O3-H17 -178°; C1-C2-C4-C5 -83°; C6-C7-N8-O9 -179° | 0.0 |
| 2 | C1-C2-O3-H17 -53°; C1-C2-C4-C5 77°; C6-C7-N8-O9 1° | 2.6 |

**C[C@@H](O)c1ccccc1**

| conformer | shape | ΔE (kJ/mol) |
| --- | --- | --- |
| 1 | C1-C2-O3-H14 177°; C1-C2-C4-C5 101° | 0.0 |
| 2 | C1-C2-O3-H14 -52°; C1-C2-C4-C5 -98° | 4.8 |
| 3 | C1-C2-O3-H14 -50°; C1-C2-C4-C5 89° | 4.9 |